**Bond dissociation enthalpy by substituent (computed, gas phase, 298.15 K, machine-learned potential, ±0.5 kcal/mol)**

substituent: molecule | product | bond dissociation enthalpy (kcal/mol)
- cyano: CC(C)C(C#N)NC(=O)c1ccccc1 | CC(C)[C](C#N)NC(=O)c1ccccc1 + [H] | 87.2
- carbamoyl: CC(C)C(NC(=O)c1ccccc1)C(N)=O | CC(C)[C](NC(=O)c1ccccc1)C(N)=O + [H] | 89.1
- hydroxy: CC(C)C(O)NC(=O)c1ccccc1 | CC(C)[C](O)NC(=O)c1ccccc1 + [H] | 91.5
- hydroxymethyl: CC(C)C(CO)NC(=O)c1ccccc1 | CC(C)[C](CO)NC(=O)c1ccccc1 + [H] | 92.7
- methylthio: CSC(NC(=O)c1ccccc1)C(C)C | CS[C](NC(=O)c1ccccc1)C(C)C + [H] | 92.9
- amino: CC(C)C(N)NC(=O)c1ccccc1 | CC(C)[C](N)NC(=O)c1ccccc1 + [H] | 93.1
- aminomethyl: CC(C)C(CN)NC(=O)c1ccccc1 | CC(C)[C](CN)NC(=O)c1ccccc1 + [H] | 93.5
- cyclopropyl: CC(C)C(NC(=O)c1ccccc1)C1CC1 | CC(C)[C](NC(=O)c1ccccc1)C1CC1 + [H] | 93.9
- ethyl: CCC(NC(=O)c1ccccc1)C(C)C | CC[C](NC(=O)c1ccccc1)C(C)C + [H] | 94.4
- dimethylamino: CC(C)C(NC(=O)c1ccccc1)N(C)C | CC(C)[C](NC(=O)c1ccccc1)N(C)C + [H] | 95.1
- chloro: CC(C)C(Cl)NC(=O)c1ccccc1 | CC(C)[C](Cl)NC(=O)c1ccccc1 + [H] | 95.7
- acetoxy: CC(=O)OC(NC(=O)c1ccccc1)C(C)C | CC(=O)O[C](NC(=O)c1ccccc1)C(C)C + [H] | 98.9

- dimethylamino: CCc1ccc(N(C)C)s1 | CCc1[c]cc(N(C)C)s1 + [H] | 114.6
- hydroxy: CCc1ccc(O)s1 | CCc1[c]cc(O)s1 + [H] | 114.9
- cyclopropyl: CCc1ccc(C2CC2)s1 | CCc1[c]cc(C2CC2)s1 + [H] | 115.0
- isopropyl: CCc1ccc(C(C)C)s1 | CCc1[c]cc(C(C)C)s1 + [H] | 115.0
- methyl: CCc1ccc(C)s1 | CCc1[c]cc(C)s1 + [H] | 115.0
- benzyl: CCc1ccc(Cc2ccccc2)s1 | CCc1[c]cc(Cc2ccccc2)s1 + [H] | 115.1
- mercapto: CCc1ccc(S)s1 | CCc1[c]cc(S)s1 + [H] | 115.1
- vinyl: C=Cc1ccc(CC)s1 | C=Cc1c[c]c(CC)s1 + [H] | 115.3
- ethynyl: C#Cc1ccc(CC)s1 | C#Cc1c[c]c(CC)s1 + [H] | 115.5
- methoxycarbonyl: CCc1ccc(C(=O)OC)s1 | CCc1[c]cc(C(=O)OC)s1 + [H] | 115.7
- methylsulfonyl: CCc1ccc(S(C)(=O)=O)s1 | CCc1[c]cc(S(C)(=O)=O)s1 + [H] | 115.7
- cyano: CCc1ccc(C#N)s1 | CCc1[c]cc(C#N)s1 + [H] | 116.1

- 4-fluorophenyl: COCC(N)C(=O)NCc1ccc(F)cc1 | COC[CH]C(=O)NCc1ccc(F)cc1 + [NH2] | 84.1
- carboxy: COCC(N)C(=O)NCC(=O)O | COC[CH]C(=O)NCC(=O)O + [NH2] | 84.8
- H: CNC(=O)C(N)COC | CNC(=O)[CH]COC + [NH2] | 85.3
- dimethylamino: COCC(N)C(=O)NCN(C)C | COC[CH]C(=O)NCN(C)C + [NH2] | 85.7
- hydroxymethyl: COCC(N)C(=O)NCCO | COC[CH]C(=O)NCCO + [NH2] | 85.9
- dimethylphosphino: COCC(N)C(=O)NCP(C)C | COC[CH]C(=O)NCP(C)C + [NH2] | 85.9
- 4-chlorophenyl: COCC(N)C(=O)NCc1ccc(Cl)cc1 | COC[CH]C(=O)NCc1ccc(Cl)cc1 + [NH2] | 86.0